Calculated acidities (gas phase, 298.15 K, ±2 kJ/mol):

**NC(O)=CC(=O)Cc1cccs1**

| ion formed | atom | deprotonation enthalpy (kJ/mol) |
| --- | --- | --- |
| NC([O-])=CC(=O)Cc1cccs1 | O | 1394 |
| [NH-]C(O)=CC(=O)Cc1cccs1 | N | 1428 |

**CS(=O)(=O)c1nncs1**

| ion formed | atom | deprotonation enthalpy (kJ/mol) |
| --- | --- | --- |
| [CH2-]S(=O)(=O)c1nncs1 | C | 1474 |

**C1CCC2COCCCC2NC1**

| ion formed | atom | deprotonation enthalpy (kJ/mol) |
| --- | --- | --- |
| C1CCC2COCCCC2[N-]C1 | N | 1606 |

**CSc1nc(C(=O)O)c(S)c(C(C)C)c1Br**

| ion formed | atom | deprotonation enthalpy (kJ/mol) |
| --- | --- | --- |
| CSc1nc(C(=O)O)c([S-])c(C(C)C)c1Br | S | 1378 |

**CC(=O)OCC=CC(=O)CBr**

| ion formed | atom | deprotonation enthalpy (kJ/mol) |
| --- | --- | --- |
| CC(=O)OCC=CC(=O)[CH-]Br | C | 1479 |
| [CH2-]C(=O)OCC=CC(=O)CBr | C | 1515 |

**CC(=O)c1nc2ccc(CO)cc2[nH]1**

| ion formed | atom | deprotonation enthalpy (kJ/mol) |
| --- | --- | --- |
| CC(=O)c1nc2ccc(CO)cc2[n-]1 | N | 1398 |
| [CH2-]C(=O)c1nc2ccc(CO)cc2[nH]1 | C | 1466 |
| CC(=O)c1nc2ccc(C[O-])cc2[nH]1 | O | 1516 |

**CC(=O)NCOc1ccccc1**

| ion formed | atom | deprotonation enthalpy (kJ/mol) |
| --- | --- | --- |
| CC(=O)[N-]COc1ccccc1 | N | 1464 |
| [CH2-]C(=O)NCOc1ccccc1 | C | 1534 |

**C#CCCN(C)[N+](=O)[O-]**

| ion formed | atom | deprotonation enthalpy (kJ/mol) |
| --- | --- | --- |
| [C-]#CCCN(C)[N+](=O)[O-] | C | 1544 |

**CC(C)C1CCN(c2ccccc2)C(=O)C1**

| ion formed | atom | deprotonation enthalpy (kJ/mol) |
| --- | --- | --- |
| CC(C)C1[CH-]C(=O)N(c2ccccc2)CC1 | C | 1531 |

**C#CC(CC1CC1)C(=O)O**

| ion formed | atom | deprotonation enthalpy (kJ/mol) |
| --- | --- | --- |
| C#CC(CC1CC1)C(=O)[O-] | O | 1416 |
| C#C[C-](CC1CC1)C(=O)O | C | 1456 |
| [C-]#CC(CC1CC1)C(=O)O | C | 1503 |